# Calculated effects of one substituent (gas phase, 298.15 K, machine-learned potential, ±2 kJ/mol)

## Bond dissociation enthalpy

substituent: molecule | product | bond dissociation enthalpy (kJ/mol)
hydroxymethyl: OCc1ncccc1C(F)(F)F | OCc1n[c]ccc1C(F)(F)F + [H] | 454.9
methoxy: COc1ncccc1C(F)(F)F | COc1n[c]ccc1C(F)(F)F + [H] | 453.4
cyclopropyl: FC(F)(F)c1cccnc1C1CC1 | FC(F)(F)c1cc[c]nc1C1CC1 + [H] | 448.7
vinyl: C=Cc1ncccc1C(F)(F)F | C=Cc1n[c]ccc1C(F)(F)F + [H] | 448.2
isopropyl: CC(C)c1ncccc1C(F)(F)F | CC(C)c1n[c]ccc1C(F)(F)F + [H] | 448.2
mercapto: FC(F)(F)c1cccnc1S | FC(F)(F)c1cc[c]nc1S + [H] | 452.8
cyano: N#Cc1ncccc1C(F)(F)F | N#Cc1n[c]ccc1C(F)(F)F + [H] | 455.6
formyl: O=Cc1ncccc1C(F)(F)F | O=Cc1n[c]ccc1C(F)(F)F + [H] | 454.0
aminomethyl: NCc1ncccc1C(F)(F)F | NCc1n[c]ccc1C(F)(F)F + [H] | 450.2
ethyl: CCc1ncccc1C(F)(F)F | CCc1n[c]ccc1C(F)(F)F + [H] | 449.2
carboxy: O=C(O)c1ncccc1C(F)(F)F | O=C(O)c1n[c]ccc1C(F)(F)F + [H] | 458.8
acetyl: CC(=O)c1ncccc1C(F)(F)F | CC(=O)c1n[c]ccc1C(F)(F)F + [H] | 452.6
tert-butyl: CC(C)(C)c1ncccc1C(F)(F)F | CC(C)(C)c1n[c]ccc1C(F)(F)F + [H] | 445.3
bromo: FC(F)(F)c1cccnc1Br | FC(F)(F)c1cc[c]nc1Br + [H] | 454.9
acetoxy: CC(=O)Oc1ncccc1C(F)(F)F | CC(=O)Oc1n[c]ccc1C(F)(F)F + [H] | 455.1
methylthio: CSc1ncccc1C(F)(F)F | CSc1n[c]ccc1C(F)(F)F + [H] | 451.0
carbamoyl: NC(=O)c1ncccc1C(F)(F)F | NC(=O)c1n[c]ccc1C(F)(F)F + [H] | 454.0
H: 3-trifluoromethylpyridine (FC(F)(F)c1cccnc1) | FC(F)(F)c1cc[c]nc1 + [H] | 451.1
acetamido: CC(=O)Nc1ncccc1C(F)(F)F | CC(=O)Nc1n[c]ccc1C(F)(F)F + [H] | 451.3
trifluoromethyl: FC(F)(F)c1cccnc1C(F)(F)F | FC(F)(F)c1cc[c]nc1C(F)(F)F + [H] | 454.8

## Deprotonation enthalpy

substituent: molecule | product | deprotonation enthalpy (kJ/mol)
carboxy: O=C(O)CNC(=O)NCc1ccccc1 | O=C(O)[CH-]NC(=O)NCc1ccccc1 | 1471.9
methoxycarbonyl: COC(=O)CNC(=O)NCc1ccccc1 | COC(=O)[CH-]NC(=O)NCc1ccccc1 | 1485.8
formyl: O=CCNC(=O)NCc1ccccc1 | O=C[CH-]NC(=O)NCc1ccccc1 | 1438.5
methylsulfonyl: CS(=O)(=O)CNC(=O)NCc1ccccc1 | CS(=O)(=O)[CH-]NC(=O)NCc1ccccc1 | 1519.4
carbamoyl: NC(=O)CNC(=O)NCc1ccccc1 | NC(=O)[CH-]NC(=O)NCc1ccccc1 | 1504.3
nitro: O=C(NCc1ccccc1)NC[N+](=O)[O-] | O=C(N[CH-][N+](=O)[O-])NCc1ccccc1 | 1430.0
cyano: N#CCNC(=O)NCc1ccccc1 | N#C[CH-]NC(=O)NCc1ccccc1 | 1478.7
acetyl: CC(=O)CNC(=O)NCc1ccccc1 | CC(=O)[CH-]NC(=O)NCc1ccccc1 | 1451.1

## Hydration of the carbonyl group with O

substituent: molecule | product | reaction enthalpy (kJ/mol)
methoxy: C=CC(=O)COC | C=CC(O)(O)COC | -27.2
silyl: C=CC(=O)C[SiH3] | C=CC(O)(O)C[SiH3] | -10.2
2-furyl: C=CC(=O)Cc1ccco1 | C=CC(O)(O)Cc1ccco1 | -22.8
hydroxy: C=CC(=O)CO | C=CC(O)(O)CO | -20.3
dimethylamino: C=CC(=O)CN(C)C | C=CC(O)(O)CN(C)C | -18.9
methyl: C=CC(=O)CC | C=CC(O)(O)CC | -13.5
methylthio: C=CC(=O)CSC | C=CC(O)(O)CSC | -23.6
cyanomethyl: C=CC(=O)CCC#N | C=CC(O)(O)CCC#N | -16.2
oxiranyl: C=CC(=O)CC1CO1 | C=CC(O)(O)CC1CO1 | -26.6
4-aminophenyl: C=CC(=O)Cc1ccc(N)cc1 | C=CC(O)(O)Cc1ccc(N)cc1 | -23.0
dihydroxyboryl: C=CC(=O)CB(O)O | C=CC(O)(O)CB(O)O | -6.5
ethyl: C=CC(=O)CCC | C=CC(O)(O)CCC | -13.6
tert-butyl: C=CC(=O)CC(C)(C)C | C=CC(O)(O)CC(C)(C)C | -3.7
isopropenyl: C=CC(=O)CC(=C)C | C=CC(O)(O)CC(=C)C | -21.8
H: C=CC(C)=O | C=CC(C)(O)O | -13.7
4-chlorophenyl: C=CC(=O)Cc1ccc(Cl)cc1 | C=CC(O)(O)Cc1ccc(Cl)cc1 | -23.0
phenoxy: C=CC(=O)COc1ccccc1 | C=CC(O)(O)COc1ccccc1 | -23.8
fluoromethyl: C=CC(=O)CCF | C=CC(O)(O)CCF | -21.2
4-methylphenyl: C=CC(=O)Cc1ccc(C)cc1 | C=CC(O)(O)Cc1ccc(C)cc1 | -22.1
aminomethyl: C=CC(=O)CCN | C=CC(O)(O)CCN | -26.0